## Calculated enthalpies of homolysis (isolated molecules, 298.15 K, from a machine-learned potential, ±0.5 kcal/mol)

### CC(=O)NC1CCCC1C

| bond | radicals formed | enthalpy of homolysis (kcal/mol) |
| --- | --- | --- |
| C-C | CC(=O)NC1[CH]CCC1 + [CH3] | 87.2 |
| C-C | [CH3] + CC1CCCC1N[C]=O | 87.9 |
| C-H | CC(=O)N[C]1CCCC1C + [H] | 92.5 |
| C-N | CC([NH])=O + CC1[CH]CCC1 | 94.1 |
| C-H | C[C]1CCCC1NC(C)=O + [H] | 95.3 |
| C-H | CC(=O)NC1[CH]CCC1C + [H] | 96.5 |
| C-N | C[C]=O + CC1CCCC1[NH] | 96.6 |
| C-H | CC(=O)NC1C[CH]CC1C + [H] | 96.7 |
| C-H | CC(=O)NC1CC[CH]C1C + [H] | 96.9 |
| C-H | [CH2]C(=O)NC1CCCC1C + [H] | 98.7 |
| C-H | [CH2]C1CCCC1NC(C)=O + [H] | 101.9 |
| N-H | CC(=O)[N]C1CCCC1C + [H] | 106.3 |

### CN(C)Cc1nnsn1

| bond | radicals formed | enthalpy of homolysis (kcal/mol) |
| --- | --- | --- |
| C-N | C[N]C + [CH2]c1nnsn1 | 69.1 |
| C-H | CN(C)[CH]c1nnsn1 + [H] | 78.9 |
| C-N | [CH3] + C[N]Cc1nnsn1 | 79.8 |
| C-H | [CH2]N(C)Cc1nnsn1 + [H] | 92.6 |
| C-C | [CH2]N(C)C + [c]1nnsn1 | 100.7 |

### CCC(C)(C)c1cccs1

| bond | radicals formed | enthalpy of homolysis (kcal/mol) |
| --- | --- | --- |
| C-C | [CH2]C + C[C](C)c1cccs1 | 72.2 |
| C-C | CC[C](C)c1cccs1 + [CH3] | 73.5 |
| C-C | [CH3] + [CH2]C(C)(C)c1cccs1 | 90.6 |
| C-H | C[CH]C(C)(C)c1cccs1 + [H] | 99.2 |
| C-H | [CH2]CC(C)(C)c1cccs1 + [H] | 101.0 |
| C-H | [CH2]C(C)(CC)c1cccs1 + [H] | 102.5 |
| C-C | CC[C](C)C + [c]1cccs1 | 105.6 |
| C-H | CCC(C)(C)c1[c]ccs1 + [H] | 114.8 |
| C-H | CCC(C)(C)c1c[c]cs1 + [H] | 115.1 |
| C-H | CCC(C)(C)c1cc[c]s1 + [H] | 117.4 |